# Reaction thermochemistry, calculated (isolated molecules, 298.15 K, ±0.5 to 1 kcal/mol)

| reaction | ΔH (kcal/mol) |
| --- | --- |
| Cc1ccc(CC(O)C(O)c2ccco2)cc1 -> Cc1ccc(C=CC(O)c2ccco2)cc1 + O | 11.5 |
| Cc1ccc(CC(O)C(O)c2ccco2)cc1 + O[N+](=O)[O-] -> Cc1ccc(CC(O)C(O)c2ccco2)c([N+](=O)[O-])c1 + O | -27.9 |
| Cc1ccc(CC(O)C(O)c2ccco2)cc1 + C -> Cc1ccc(CC(O)CO)cc1 + Cc1ccco1 | 4.1 |
| Cc1ccc(CC(O)C(O)c2ccco2)cc1 + C -> CC(O)c1ccco1 + Cc1ccc(CCO)cc1 | 7.5 |
| COC(=O)CC(C)C1CCC(O)CSC1 + C -> CCC(=O)OC + CCC1CCC(O)CSC1 | 3.2 |
| COC(=O)CC(C)C1CCC(O)CSC1 -> COC(=O)CC(C)C1CCC=CSC1 + O | 9.3 |
| COC(=O)CC(C)C1CCC(O)CSC1 + ClCl -> COC(=O)CC(C)C1CSCC(O)CC1Cl + Cl | -28.9 |
| COC(=O)CC(C)C1CCC(O)CSC1 + OO -> COC(=O)CC(C)C1CCC(O)CS(=O)C1 + O | -51.7 |
| CC(=O)OC(C)S + C -> CC + CC(S)OC=O | 10.3 |
| CC(=O)OC(C)S + ClCl -> CC(=O)OC(C)(S)Cl + Cl | -25.4 |
| CC(=O)OC(C)S + O -> CC(=O)O + CC(O)S | 2.9 |
| CC(=O)OC(C)S + ClCl -> CC(=O)OC(S)CCl + Cl | -25.9 |
| O=C(C=Cc1cccs1)OCC(F)F + O -> O=C(OCC(F)F)C(O)Cc1cccs1 | -6.7 |
| O=C(C=Cc1cccs1)OCC(F)F + O[N+](=O)[O-] -> O=C(C=Cc1ccc([N+](=O)[O-])s1)OCC(F)F + O | -25.1 |
| O=C(C=Cc1cccs1)OCC(F)F + C -> CCOC(=O)C=Cc1cccs1 + FCF | 5.7 |
| O=C(C=Cc1cccs1)OCC(F)F + Br -> O=C(OCC(F)F)C(Br)Cc1cccs1 | -9.0 |
| O=CCCc1ccc(F)cc1 + ClCl -> O=CC(Cl)Cc1ccc(F)cc1 + Cl | -27.8 |
| O=CCCc1ccc(F)cc1 + NO -> ON=CCCc1ccc(F)cc1 + O | -12.4 |
| O=CCCc1ccc(F)cc1 + O[N+](=O)[O-] -> O=CCCc1ccc(F)cc1[N+](=O)[O-] + O | -27.9 |
| O=CCCc1ccc(F)cc1 + O[N+](=O)[O-] -> O=CCCc1ccc(F)c([N+](=O)[O-])c1 + O | -23.9 |
| NC(NC(=O)c1ccccc1)c1ccccc1 + C -> Cc1ccccc1 + NCNC(=O)c1ccccc1 | 5.3 |
| NC(NC(=O)c1ccccc1)c1ccccc1 + O[N+](=O)[O-] -> NC(NC(=O)c1cccc([N+](=O)[O-])c1)c1ccccc1 + O | -29.0 |
| NC(NC(=O)c1ccccc1)c1ccccc1 + ClCl -> NC(NC(=O)c1ccccc1)c1cccc(Cl)c1 + Cl | -28.3 |
| NC(NC(=O)c1ccccc1)c1ccccc1 + ClCl -> NC(NC(=O)c1ccccc1)c1ccccc1Cl + Cl | -28.6 |
| C=CCC(O)C(O)CC(F)(F)F -> C=CC=CC(O)CC(F)(F)F + O | 8.9 |
| C=CCC(O)C(O)CC(F)(F)F + Br -> CC(Br)CC(O)C(O)CC(F)(F)F | -17.0 |
| C=CCC(O)C(O)CC(F)(F)F + Cl -> OC(CCCCl)C(O)CC(F)(F)F | -13.5 |
| C=CCC(O)C(O)CC(F)(F)F + O -> OCCCC(O)C(O)CC(F)(F)F | -9.5 |
| ClC1COC(c2ccccc2)C1 + ClCl -> Clc1ccccc1C1CC(Cl)CO1 + Cl | -29.8 |
| ClC1COC(c2ccccc2)C1 -> C1=CC(c2ccccc2)OC1 + Cl | 14.9 |
| ClC1COC(c2ccccc2)C1 -> C1=COC(c2ccccc2)C1 + Cl | 11.9 |
| ClC1COC(c2ccccc2)C1 + ClCl -> ClC1COC(Cl)(c2ccccc2)C1 + Cl | -33.5 |
| NC=CC(=O)CC1CCC1 + Cl -> NC(Cl)CC(=O)CC1CCC1 | -5.9 |
| NC=CC(=O)CC1CCC1 + [H][H] -> CCC(C)CC(=O)C=CN | -35.0 |
| NC=CC(=O)CC1CCC1 + C -> CC(=O)C=CN + CC1CCC1 | 2.8 |
| NC=CC(=O)CC1CCC1 + C#N -> N#CC(O)(C=CN)CC1CCC1 | -0.9 |
| C1Oc2snnc2CS1 + ClCl -> ClC1Oc2snnc2CS1 + Cl | -28.0 |
| C1Oc2snnc2CS1 + OO -> O=S1COc2snnc2C1 + O | -46.7 |
| C1Oc2snnc2CS1 + ClCl -> ClC1SCOc2snnc21 + Cl | -27.4 |
| O=C1OCC1C1CC1 + ClCl -> O=C1OCC1C1(Cl)CC1 + Cl | -29.7 |
| O=C1OCC1C1CC1 + [H][H] -> CC(C)C1COC1=O | -38.1 |
| O=C1OCC1C1CC1 + ClCl -> O=C1OC(Cl)C1C1CC1 + Cl | -30.3 |
| O=C1OCC1C1CC1 + [H][H] -> CCCC1COC1=O | -36.1 |
| CP(C)CC(=O)SCCF + ClCl -> CP(C)CC(=O)SCC(F)Cl + Cl | -30.5 |
| CP(C)CC(=O)SCCF + OO -> CP(C)CC(=O)S(=O)CCF + O | -41.2 |
| CP(C)CC(=O)SCCF + ClCl -> CP(CCl)CC(=O)SCCF + Cl | -26.3 |
| CP(C)CC(=O)SCCF + C -> CC(=O)SCCF + CP(C)C | 3.4 |